## Enthalpies of isomers of C14H14N2O (computed, isolated molecules, 298.15 K, ±0.012 eV)

isomer	relative enthalpy (eV)
C(=C\c1cncnc1)/OCCc1ccccc1	0.044
C(=C/c1cncnc1)/OCCc1ccccc1	0.000